Computed reaction thermochemistry (gas phase, 298.15 K, ±0.03 eV)

reaction	heat of reaction (eV)
COc1cocc1C + ClCl (chlorine) -> COc1c(C)coc1Cl + Cl (hydrogen chloride)	-1.040
C=C(C=CCN)C(F)F + C (methane) -> C=C(C=CC)C(F)F + CN (methylamine)	0.168
C=C(C=CCN)C(F)F + [H][H] (hydrogen) -> C=C(CCCN)C(F)F	-1.159
CC(CCl)CC=O + ClCl (chlorine) -> CC(CC=O)C(Cl)Cl + Cl (hydrogen chloride)	-1.174
CC(CCl)CC=O + C (methane) -> CCC=O (propanal) + CCCCl	0.192
NC(O)C(=O)NCO + ClCl (chlorine) -> NC(O)C(=O)NC(O)Cl + Cl (hydrogen chloride)	-1.291
NC(O)C(=O)NCO + C (methane) -> CC(=O)NCO + NCO	0.383
COc1csc(S)n1 + ClCl (chlorine) -> COc1nc(S)sc1Cl + Cl (hydrogen chloride)	-1.017
COc1csc(S)n1 + O[N+](=O)[O-] (nitric acid) -> COc1nc(S)sc1[N+](=O)[O-] + O (water)	-1.059
O=C(CC1CC1)OCO + ClCl (chlorine) -> O=C(CC1CC1Cl)OCO + Cl (hydrogen chloride)	-1.227
O=C(CC1CC1)OCO + O (water) -> O=C(O)CC1CC1 (carboxymethylcyclopropane) + OCO	0.150